# Calculated conformers of O=C(O)C[C@H](O)C(=O)CO (isolated molecules, atoms numbered as in the SMILES, hydrogens last, ±0.1 kcal/mol)

conformer	shape	ΔE (kcal/mol)
1	O1-C2-O3-H11 0°; O1-C2-C4-C5 -10°; C2-C4-C5-O6 63°; C4-C5-O6-H15 -57°; C4-C5-C7-O8 -37°; hydrogen bond O6-H···O1 2.08 Å; hydrogen bond O10-H···O8 2.03 Å	0.00
2	O1-C2-O3-H11 1°; O1-C2-C4-C5 7°; C2-C4-C5-O6 -62°; C4-C5-O6-H15 64°; C4-C5-C7-O8 -43°; hydrogen bond O6-H···O1 2.11 Å; hydrogen bond O10-H···O8 2.03 Å	0.31
3	O1-C2-O3-H11 1°; O1-C2-C4-C5 17°; C2-C4-C5-O6 69°; C4-C5-O6-H15 -99°; C4-C5-C7-O8 -56°; hydrogen bond O6-H···O10 1.85 Å; hydrogen bond O10-H···O1 1.94 Å	1.52
4	O1-C2-O3-H11 1°; O1-C2-C4-C5 10°; C2-C4-C5-O6 -158°; C4-C5-O6-H15 -129°; C4-C5-C7-O8 124°; hydrogen bond O6-H···O8 1.99 Å; hydrogen bond O10-H···O8 2.04 Å	2.03
5	O1-C2-O3-H11 2°; O1-C2-C4-C5 -132°; C2-C4-C5-O6 57°; C4-C5-O6-H15 -138°; C4-C5-C7-O8 134°; hydrogen bond O6-H···O8 2.02 Å; hydrogen bond O10-H···O8 2.05 Å	2.60